Calculated forces (±0.009 eV/Å), one bond to hydrogen stretched or pressed. Atoms in the order of the SMILES, hydrogens last

molecule,bond,relaxed length (Å),length (Å),"force on H, away from its neighbour (eV/Å)",energy above the relaxed shape (eV)
C#C/C=C(/c1ccccc1)C1CC1,C9–H19,1.082,1.190,-2.803,0.169